## Calculated geometry of CO[C@@H]1CNC[C@@H]2CCC[C@]21OC(F)(F)F, C10H16F3NO2 (isolated molecules, Å, at the energy minimum)

32
CO[C@@H]1CNC[C@@H]2CCC[C@]21OC(F)(F)F
F -0.994 0.814 -2.806
H -0.023 -1.424 -2.096
C -1.057 1.165 2.123
C -0.483 -0.974 1.126
C -1.297 1.307 -1.604
H 3.370 1.012 -0.718
C -0.032 0.150 0.185
H -2.510 -0.354 1.531
H -1.126 -3.023 1.072
H -1.610 -0.795 2.977
H 2.062 2.197 -0.500
N 0.329 -2.653 -0.374
H -1.721 -2.031 -0.271
H 2.852 2.035 -2.076
F -0.539 2.390 -1.416
H 1.625 -2.027 -1.882
C -1.532 -0.304 2.008
C 1.141 -0.359 -0.652
O -1.216 0.392 -0.634
H -1.848 1.846 1.816
H 0.395 -1.212 1.734
C 0.155 1.297 1.175
C 2.513 1.491 -1.199
H 1.087 1.111 1.713
H -0.783 1.427 3.143
H 0.223 2.276 0.715
F -2.565 1.717 -1.667
H 1.954 -0.578 0.053
H 0.151 -3.529 -0.844
C 0.748 -1.656 -1.354
O 1.588 0.525 -1.651
C -0.855 -2.232 0.372

Rotational constants (GHz): 0.641, 0.540, 0.458